Vibrations, calculated (isolated molecules, harmonic)

**CS(=O)(=O)[C@@](F)(CBr)[C@H]1C[C@@H](CC(=O)Cl)C1, C9H13BrClFO3S**

Vibrational wavenumbers, cm⁻¹: 23, 27, 30, 42, 70, 84, 118, 124, 154, 178, 187, 226, 231, 263, 280, 305, 311, 338, 371, 396, 425, 451, 498, 503, 526, 568, 622, 662, 721, 756, 782, 815, 837, 870, 894, 962, 970, 973, 980, 997, 1003, 1050, 1070, 1106, 1131, 1142, 1174, 1180, 1208, 1242, 1255, 1263, 1273, 1275, 1291, 1295, 1342, 1352, 1372, 1382, 1416, 1453, 1453, 1459, 1464, 1480, 1506, 1848, 3044, 3052, 3068, 3073, 3076, 3083, 3093, 3109, 3123, 3171, 3171, 3183, 3203
Zero-point energy: 571 kJ/mol
Entropy at 298.15 K (vibrations below 60 cm^-1 counted as 60): 576.9 J/(mol K)
Rotational constants (GHz): 0.650, 0.137, 0.124

**CS(=O)(=O)[C@@](F)(CBr)[C@H]1C[C@H](CC(=O)Cl)C1, C9H13BrClFO3S**

Vibrational wavenumbers, cm⁻¹: 24, 29, 34, 50, 66, 96, 112, 132, 149, 180, 184, 214, 226, 260, 286, 304, 317, 332, 385, 396, 419, 454, 495, 505, 526, 572, 631, 673, 735, 755, 806, 821, 847, 869, 906, 942, 967, 970, 980, 999, 1000, 1030, 1046, 1096, 1124, 1152, 1174, 1181, 1203, 1232, 1259, 1263, 1270, 1279, 1289, 1295, 1337, 1352, 1372, 1384, 1409, 1452, 1452, 1459, 1464, 1479, 1503, 1845, 3045, 3066, 3069, 3072, 3084, 3093, 3105, 3109, 3128, 3155, 3172, 3182, 3204
Zero-point energy: 571 kJ/mol
Entropy at 298.15 K (vibrations below 60 cm^-1 counted as 60): 576.7 J/(mol K)
Rotational constants (GHz): 0.597, 0.143, 0.127

**N#CCc1nccc(O)n1, C6H5N3O**

Vibrational wavenumbers, cm⁻¹: 14, 96, 201, 222, 291, 348, 427, 453, 465, 552, 563, 615, 698, 774, 803, 853, 946, 960, 1005, 1010, 1020, 1106, 1202, 1221, 1253, 1300, 1360, 1394, 1453, 1467, 1505, 1630, 1654, 2305, 3067, 3139, 3193, 3238, 3773
Zero-point energy: 285 kJ/mol
Entropy at 298.15 K (vibrations below 60 cm^-1 counted as 60): 378.5 J/(mol K)
Rotational constants (GHz): 2.445, 1.003, 0.748